# Reaction enthalpies from bond strengths (computed, isolated molecules, 298.15 K, bond dissociation enthalpies in kJ/mol, machine-learned potential, ±2 kJ/mol)

CON1CC(Cl)CC1=O + hydrogen ([H][H]) -> O=C1CC(Cl)CN1 + methanol (CO)
Broken: N-O in CON1CC(Cl)CC1=O 250.0, H-H in hydrogen ([H][H]) 435.4
Formed: N-H in O=C1CC(Cl)CN1 452.9, O-H in methanol (CO) 438.1
ΔH = 685.4 - 891.0 = -205.6 kJ/mol